Molecules relaxed and distorted: computed positions (Å); atoms in the order of the SMILES, hydrogens last

# ClC/C=C\C=C/C1CC1

11.5 kcal/mol higher:
atom x y z
Cl1 0.627 -2.581 -2.784
C2 0.108 -1.611 -1.392
C3 0.612 -2.188 -0.086
C4 1.292 -1.579 0.836
C5 1.664 -0.147 0.822
C6 0.791 0.915 0.626
C7 -0.613 0.836 0.472
C8 -1.319 1.728 -0.579
C9 -1.480 2.009 0.911
H10 0.480 -0.592 -1.519
H11 -0.957 -1.539 -1.485
H12 0.365 -3.287 0.019
H13 1.605 -2.137 1.621
H14 2.701 0.084 1.021
H15 1.247 1.876 0.638
H16 -1.095 -0.203 0.578
H17 -2.148 1.282 -1.108
H18 -0.640 2.398 -1.166
H19 -0.957 2.877 1.280
H20 -2.459 1.811 1.347

Relaxed:
atom x y z
Cl1 0.662 -2.587 -2.798
C2 0.119 -1.597 -1.400
C3 0.595 -2.208 -0.130
C4 1.279 -1.559 0.821
C5 1.651 -0.140 0.813
C6 0.820 0.898 0.634
C7 -0.638 0.830 0.459
C8 -1.294 1.721 -0.573
C9 -1.469 2.015 0.883
H10 0.516 -0.598 -1.544
H11 -0.966 -1.565 -1.466
H12 0.395 -3.265 -0.009
H13 1.631 -2.140 1.666
H14 2.693 0.078 1.020
H15 1.244 1.898 0.655
H16 -1.086 -0.142 0.605
H17 -2.134 1.320 -1.118
H18 -0.645 2.369 -1.144
H19 -0.941 2.864 1.294
H20 -2.429 1.813 1.333

# CC(C)(C)[C@H](Br)CC(=O)O

103.2 kcal/mol higher:
atom x y z
C1 2.262 -0.730 -0.512
C2 1.024 -0.185 0.210
C3 0.585 -1.160 1.366
C4 1.329 1.203 0.824
C5 -0.240 -0.072 -0.714
Br6 0.229 0.973 -2.423
C7 -1.485 0.460 -0.203
C8 -2.509 0.184 -1.097
O9 -2.814 -0.838 -1.725
O10 -3.538 1.177 -1.020
H11 2.921 -0.961 0.322
H12 2.094 -1.727 -1.003
H13 2.663 -0.185 -0.973
H14 -0.202 -0.882 1.928
H15 1.434 -1.374 2.039
H16 0.327 -2.098 0.965
H17 1.510 1.968 0.075
H18 0.532 1.476 1.460
H19 2.095 0.994 1.700
H20 -0.459 -1.164 -1.074
H21 -1.337 1.522 -0.012
H22 -1.634 -0.025 0.751
H23 -4.353 0.773 -1.782

Relaxed:
atom x y z
C1 2.213 -0.751 -0.380
C2 0.972 -0.175 0.302
C3 0.561 -1.139 1.423
C4 1.299 1.190 0.900
C5 -0.189 -0.107 -0.701
Br6 0.276 0.944 -2.301
C7 -1.483 0.476 -0.164
C8 -2.647 0.177 -1.072
O9 -2.774 -0.823 -1.728
O10 -3.577 1.149 -1.030
H11 2.997 -0.909 0.360
H12 1.989 -1.710 -0.848
H13 2.593 -0.079 -1.146
H14 -0.248 -0.744 2.035
H15 1.414 -1.311 2.080
H16 0.249 -2.103 1.018
H17 1.565 1.905 0.122
H18 0.459 1.592 1.467
H19 2.144 1.098 1.582
H20 -0.381 -1.099 -1.105
H21 -1.407 1.548 -0.004
H22 -1.726 0.013 0.796
H23 -4.297 0.860 -1.605